# Calculated reaction enthalpies from bond strengths (isolated molecules, 298.15 K, bond dissociation enthalpies in kJ/mol, from a machine-learned potential, ±2 kJ/mol)

COC(=O)CCCC#N + ammonia (N) -> N#CCCCC(N)=O + methanol (CO)
Broken: C-O in COC(=O)CCCC#N 424.0, N-H in ammonia (N) 448.6
Formed: C-N in N#CCCCC(N)=O 419.2, O-H in methanol (CO) 438.1
ΔH = 872.6 - 857.3 = 15.3 kJ/mol

C=CCNC(=O)CS + hydrogen chloride (Cl) -> C=CCCl + NC(=O)CS
Broken: C-N in C=CCNC(=O)CS 345.8, Cl-H in hydrogen chloride (Cl) 431.1
Formed: C-Cl in C=CCCl 290.4, N-H in NC(=O)CS 474.9
ΔH = 776.9 - 765.3 = 11.6 kJ/mol